Proton affinities, calculated (isolated molecules, 298.15 K, ±0.02 eV)

**[C-]#[N+]CO**

| ion formed | atom | proton affinity (eV) |
| --- | --- | --- |
| [C-]#[N+]C[OH2+] | O | 7.107 |

**CSC=CCCl**

| ion formed | atom | proton affinity (eV) |
| --- | --- | --- |
| C[SH+]C=CCCl | S | 8.548 |

**CC1CSC(B(O)O)S1**

| ion formed | atom | proton affinity (eV) |
| --- | --- | --- |
| CC1CSC(B(O)O)[SH+]1 | S | 8.852 |
| CC1C[SH+]C(B(O)O)S1 | S | 8.811 |

**C#Cn1nncc1Cl**

| ion formed | atom | proton affinity (eV) |
| --- | --- | --- |
| C#Cn1n[nH+]cc1Cl | N | 8.987 |
| C#Cn1[nH+]ncc1Cl | N | 8.577 |

**C=CC(O)C(F)F**

| ion formed | atom | proton affinity (eV) |
| --- | --- | --- |
| C=CC([OH2+])C(F)F | O | 7.853 |

**CC(CS)C[N+](=O)[O-]**

| ion formed | atom | proton affinity (eV) |
| --- | --- | --- |
| CC(C[SH2+])C[N+](=O)[O-] | S | 8.255 |

**C#Cc1coc(Cl)n1**

| ion formed | atom | proton affinity (eV) |
| --- | --- | --- |
| C#Cc1coc(Cl)[nH+]1 | N | 8.928 |

**CCC1CCC(N)C1**

| ion formed | atom | proton affinity (eV) |
| --- | --- | --- |
| CCC1CCC([NH3+])C1 | N | 9.676 |

**CSCC#CCCN**

| ion formed | atom | proton affinity (eV) |
| --- | --- | --- |
| CSCC#CCC[NH3+] | N | 9.757 |
| C[SH+]CC#CCCN | S | 8.691 |

**CN(CCO)C(=O)CF**

| ion formed | atom | proton affinity (eV) |
| --- | --- | --- |
| CN(CCO)C(=[OH+])CF | O | 9.464 |

**COC(N)(CC=O)OC**

| ion formed | atom | proton affinity (eV) |
| --- | --- | --- |
| COC([NH3+])(CC=O)OC | N | 9.624 |
| COC(N)(CC=O)[OH+]C | O | 9.059 |

**N=CC1CO1**

| ion formed | atom | proton affinity (eV) |
| --- | --- | --- |
| [NH2+]=CC1CO1 | N | 9.339 |